Tautomeric equilibria, computed (isolated molecules, 298.15 K, ±0.016 eV)

| tautomer A | tautomer B | ΔH (A to B) (eV) | ΔG (A to B) (eV) |
| --- | --- | --- | --- |
| N=c1[nH]c([N+](=O)[O-])co1 | Nc1nc([N+](=O)[O-])co1 | -0.460 | -0.439 |
| N=c1[nH]cco1 | Nc1ncco1 | -0.418 | -0.397 |
| O=C(O)c1coc(=S)[nH]1 | O=C(O)c1coc(S)n1 | 0.128 | 0.115 |
| O=C(O)C1=NC(=S)CO1 | O=C(O)c1nc(S)co1 | -0.286 | -0.306 |
| O=Cc1coc(=O)[nH]1 | O=Cc1coc(O)n1 | 0.506 | 0.505 |
| O=CC1=NC(=O)CO1 | O=Cc1nc(O)co1 | 0.066 | 0.077 |
| O=c1[nH]c([N+](=O)[O-])co1 | O=[N+]([O-])c1coc(O)n1 | 0.386 | 0.389 |
| O=C1COC([N+](=O)[O-])=N1 | O=[N+]([O-])c1nc(O)co1 | 0.097 | 0.102 |
| O=c1[nH]c(CO)co1 | OCc1coc(O)n1 | 0.415 | 0.418 |
| OCc1coc(=S)[nH]1 | OCc1coc(S)n1 | 0.078 | 0.056 |
| O=C1COC(CO)=N1 | OCc1nc(O)co1 | 0.330 | 0.320 |